Electron affinities of radicals (calculated, gas phase, 298.15 K, machine-learned potential, ±2 kJ/mol):

radical: anion, electron affinity (kJ/mol)
CSC[N]S(=O)(=O)C[N+](=O)[O-]: CSC[N-]S(=O)(=O)C[N+](=O)[O-], 378